**Calculated isomers (isolated molecules, 298.15 K)**

**C13H16O2 (±0.2 kcal/mol)**

isomer	ΔH relative to the lowest isomer listed (kcal/mol)
C=C[C@H](O/C=C/CC)Oc1ccccc1	0.2
C=C[C@H](O/C=C\CC)Oc1ccccc1	0.0

**C6H8F3NO3 (±0.2 kcal/mol)**

isomer	ΔH relative to the lowest isomer listed (kcal/mol)
NCCC(=O)/C=C(/O)OC(F)(F)F	14.1
NCCC(=O)/C=C(\O)OC(F)(F)F	0.0

**C8H20NPSi (±0.2 kcal/mol)**

isomer	ΔH relative to the lowest isomer listed (kcal/mol)
C/N=C(/C[Si](C)(C)C)P(C)C	1.7
C/N=C(\C[Si](C)(C)C)P(C)C	0.0

**C5H10O3SSi (±0.5 kcal/mol)**

isomer	ΔH relative to the lowest isomer listed (kcal/mol)
CC(=O)OCC(=S)OC[SiH3]	19.7
CC(=O)OCSC(=O)C[SiH3]	0.0
CC(=O)OCC(=O)SC[SiH3]	2.1
C[S@](=O)C(=O)CCC(=O)[SiH3]	40.9
CC#C[SiH2]OCS(C)(=O)=O	22.2
CS(=O)(=O)[C@H](C=O)/C=C/[SiH3]	39.7

**C5H6BrClO (±0.18 kcal/mol)**

isomer	ΔH relative to the lowest isomer listed (kcal/mol)
O=C(/C=C/CCl)CBr	0.0
O=C(/C=C\CCl)CBr	1.0

**C15H23NOS2 (±0.3 kcal/mol)**

isomer	ΔH relative to the lowest isomer listed (kcal/mol)
C#C[C@H]1CCSC[C@H]1N(C(C)=O)[C@H]1CCCCSC1	4.9
C#C[C@H]1CCSC[C@@H]1N(C(C)=O)[C@H]1CCCCSC1	0.0
C#C[C@H]1CCSC[C@@H]1N(C(C)=O)[C@@H]1CCCCSC1	0.4
C#C[C@H]1CCSC[C@H]1N(C(C)=O)[C@@H]1CCCCSC1	4.2

**C15H24N6S (±0.3 kcal/mol)**

isomer	ΔH relative to the lowest isomer listed (kcal/mol)
c1nnnn1C[C@H]1CC[C@H]2CC[C@]2(/N=N/[C@@H]2CCCSC2)C1	10.7
c1nnnn1C[C@H]1CC[C@H]2CC[C@@]2(/N=N/[C@H]2CCCSC2)C1	1.1
c1nnnn1C[C@H]1CC[C@H]2CC[C@@]2(/N=N/[C@@H]2CCCSC2)C1	0.0

**C9H17N3 (±0.2 kcal/mol)**

isomer	ΔH relative to the lowest isomer listed (kcal/mol)
C1C[C@H]2[C@H]3NCN[C@@H]3CN[C@@H]2C1	12.6
C1C[C@H]2[C@@H]3NCN[C@H]3CN[C@H]2C1	2.5
C1C[C@H]2[C@H]3NCN[C@H]3CN[C@@H]2C1	0.0
C1C[C@H]2[C@H]3NCN[C@@H]3CN[C@H]2C1	2.1